# Computed isomers (gas phase, 298.15 K, from a machine-learned potential, ±0.3 kcal/mol)

## C13H13N3O4

isomer	relative enthalpy (kcal/mol)
CCc1c[nH]cc1Oc1cc(/C=N\O)ccc1[N+](=O)[O-]	2.2
CCc1c[nH]cc1Oc1cc(/C=N/O)ccc1[N+](=O)[O-]	0.0

## C5H8N2O2S

isomer	relative enthalpy (kcal/mol)
C=C[C@@H](N)S/C=C/[N+](=O)[O-]	0.6
C=C[C@@H](N)S/C=C\[N+](=O)[O-]	0.0

## C20H25NO2S

isomer	relative enthalpy (kcal/mol)
CC(=O)[C@@H]1C[C@H](C(=O)NC2CC2)[C@@H]2CC[C@@]2(Sc2ccccc2)C1	15.5
CC(=O)[C@@H]1C[C@@H](C(=O)NC2CC2)[C@H]2CC[C@]2(Sc2ccccc2)C1	11.1
CC(=O)[C@@H]1C[C@@H](C(=O)NC2CC2)[C@@H]2CC[C@]2(Sc2ccccc2)C1	0.0
CC(=O)[C@@H]1C[C@@H](C(=O)NC2CC2)[C@H]2CC[C@@]2(Sc2ccccc2)C1	1.5